## Computed geometry (gas phase, Å, at the energy minimum)

25
C10H12O2S
C 1.3241 -0.4530 1.9442
H -3.0441 -0.9529 1.4675
H 2.8185 1.5031 -0.4890
C 1.7387 -1.5156 2.6315
H 2.7873 -1.6696 2.8520
H 1.0417 -2.2569 2.9940
C 2.2384 0.6055 1.4074
H 3.2716 0.3763 1.6726
C 0.4259 1.1679 -1.6744
O -2.0792 0.3203 0.1526
C -2.7737 -0.8148 0.4373
C -2.9886 -1.5378 -0.6872
H -3.5138 -2.4735 -0.7525
H 2.3831 -0.2072 -0.6034
S 1.3931 0.9688 -2.9706
C 2.1547 0.7319 -0.0998
C -1.8501 0.3162 -1.1906
C -1.0583 1.4460 -1.7502
H 1.9914 1.5736 1.8485
H 0.2680 -0.3253 1.7349
H -1.3276 1.6044 -2.7891
H -2.3452 -1.0564 -2.7967
O 0.7981 1.0939 -0.4040
C -2.3834 -0.7975 -1.7534
H -1.2706 2.3527 -1.1817

Structure: C=CCCOC(=S)Cc1ccco1

25
C10H14O
H -2.6901 -0.7066 0.9939
C 0.3921 -0.2967 -0.0356
H -0.9122 1.9344 -1.0883
H 3.7116 -1.2584 -0.3197
C 0.1078 0.0810 -1.4814
H -3.1688 0.9587 -0.8389
O -0.7523 -0.9164 0.5554
C 2.9236 -0.7067 0.1687
H 1.9649 -0.6403 2.1740
C -1.9066 -0.0899 0.5551
H -1.3740 1.1881 -2.6100
H 0.6294 0.6130 0.5337
H 2.6481 -2.2689 1.7281
C -1.7239 1.0938 1.4147
H 3.0361 0.3676 0.1392
C -1.1229 0.9768 -1.5706
C -1.5784 2.0702 2.1072
H 1.3930 -2.1928 -0.4296
C -2.2958 0.3066 -0.8683
H -0.0554 -0.8372 -2.0521
C 2.2867 -1.3102 1.3905
H -1.4549 2.9221 2.7286
H -2.5713 -0.6078 -1.3969
C 1.5283 -1.2589 0.0999
H 0.9852 0.5782 -1.8976

Structure: C#C[C@H]1CCC[C@H](C2CC2)O1

25
C10H14O
C 1.0854 1.6072 2.3591
H -0.7561 1.0987 -1.6181
H -0.3062 0.0673 2.1237
C 1.6272 -2.3155 -1.1277
C 0.4227 -2.4161 -2.0230
C 1.8456 2.2257 3.0594
H -2.7372 1.6596 -0.2346
O 0.8178 0.3348 0.4238
C -1.1762 0.3402 -0.9528
H -0.4641 -2.8832 -1.6192
H 0.5823 -2.5824 -3.0768
C -1.9620 1.0083 0.1687
C 0.8299 -1.0894 -1.4481
C -1.0163 1.7958 1.0658
H -1.5326 2.1976 1.9378
H -0.4389 -1.2857 0.2432
H 2.5255 2.7633 3.6718
C -0.0272 -0.4799 -0.3858
H -2.4675 0.2410 0.7626
H 2.6035 -2.4174 -1.5748
H -1.8172 -0.3082 -1.5519
C 0.1199 0.8886 1.5293
H 1.5418 -2.7072 -0.1250
H 1.2775 -0.3752 -2.1264
H -0.5777 2.6322 0.5190

Structure: C#C[C@H]1CCC[C@@H](C2CC2)O1

18
C6H8N2S2
H 0.5561 -3.7165 0.4130
S -0.8458 0.1702 -2.2352
H -2.9347 0.0479 -1.0336
H -2.0089 1.5143 -0.5947
N 1.1798 -0.6208 1.1680
H 2.5814 1.5804 1.5980
N 1.1459 -1.9546 1.2447
C 0.5371 -2.6427 0.2912
C -0.1041 -2.0456 -0.7977
C 1.6150 2.0730 1.6085
S 0.7276 1.7521 0.0770
H 1.7409 3.1525 1.6447
C -2.3022 0.8500 -1.4028
H 1.0423 1.7298 2.4639
H -0.6049 -2.6395 -1.5487
C -0.0902 -0.6738 -0.8824
H -2.8389 1.4167 -2.1600
C 0.6039 0.0066 0.1461

Structure: CSc1ccnnc1SC